**Conformers, computed (gas phase, atoms numbered as in the SMILES, hydrogens last, ±0.1 kcal/mol)**

CC(=O)N[C@]12CCCS[C@@H]1CCNC2

conformer	shape	energy above the lowest (kcal/mol)
1	C1-C2-N4-C5 170°; C2-N4-C5-C6 -58°; N4 on C5 axial; C14 on C5 equatorial; C11 on C10 equatorial; N4 on C5 axial; C6 on C5 equatorial; S9 on C10 equatorial	0.00
2	C1-C2-N4-C5 174°; C2-N4-C5-C6 -61°; N4 on C5 axial; C14 on C5 equatorial; C11 on C10 equatorial; N4 on C5 axial; C6 on C5 equatorial; S9 on C10 equatorial	0.05
3	C1-C2-N4-C5 180°; C2-N4-C5-C6 -65°; N4 on C5 axial; C14 on C5 equatorial; C11 on C10 equatorial; N4 on C5 axial; C6 on C5 equatorial; S9 on C10 equatorial	0.77
4	C1-C2-N4-C5 -19°; C2-N4-C5-C6 -63°; N4 on C5 axial; C14 on C5 equatorial; C11 on C10 equatorial; N4 on C5 axial; C6 on C5 equatorial; S9 on C10 equatorial	5.83
5	C1-C2-N4-C5 171°; C2-N4-C5-C6 -65°	6.33

CC(=O)N[C@]12CCCS[C@H]1CNCC2

conformer	shape	energy above the lowest (kcal/mol)
1	C1-C2-N4-C5 172°; C2-N4-C5-C6 -59°; N4 on C5 axial; C14 on C5 equatorial; C11 on C10 axial; N4 on C5 equatorial; C6 on C5 axial; S9 on C10 equatorial	0.00
2	C1-C2-N4-C5 180°; C2-N4-C5-C6 64°; N4 on C5 equatorial; C14 on C5 axial; C11 on C10 equatorial; N4 on C5 axial; C6 on C5 equatorial; S9 on C10 axial	2.96
3	C1-C2-N4-C5 173°; C2-N4-C5-C6 -62°; N4 on C5 equatorial; C14 on C5 axial; C11 on C10 equatorial; N4 on C5 axial; C6 on C5 equatorial; S9 on C10 axial	3.88
4	C1-C2-N4-C5 169°; C2-N4-C5-C6 64°	5.84
5	C1-C2-N4-C5 171°; C2-N4-C5-C6 -62°	6.06

CC(=O)N[C@]12CCCS[C@@H]1CNCC2

conformer	shape	energy above the lowest (kcal/mol)
1	C1-C2-N4-C5 171°; C2-N4-C5-C6 -60°; N4 on C5 axial; C14 on C5 equatorial; C11 on C10 equatorial; N4 on C5 axial; C6 on C5 equatorial; S9 on C10 equatorial	0.00
2	C1-C2-N4-C5 175°; C2-N4-C5-C6 -62°; N4 on C5 axial; C14 on C5 equatorial; C11 on C10 equatorial; N4 on C5 axial; C6 on C5 equatorial; S9 on C10 equatorial	0.34
3	C1-C2-N4-C5 174°; C2-N4-C5-C6 -62°	5.39
4	C1-C2-N4-C5 -20°; C2-N4-C5-C6 -63°; N4 on C5 axial; C14 on C5 equatorial; C11 on C10 equatorial; N4 on C5 axial; C6 on C5 equatorial; S9 on C10 equatorial	6.47
5	C1-C2-N4-C5 -14°; C2-N4-C5-C6 -49°; N4 on C5 axial; C14 on C5 equatorial; C11 on C10 equatorial; N4 on C5 axial; C6 on C5 equatorial; S9 on C10 equatorial	7.34

CC(=O)N[C@]12CCN[C@H](Cl)[C@]1(/C=N\O)[C@H](S(N)(=O)=O)CCS2

conformer	shape	energy above the lowest (kcal/mol)
1	C1-C2-N4-C5 -175°; C2-N4-C5-C6 -55°; C9-C11-C12-N13 -64°; C12-N13-O14-H34 -179°; C11-C15-S16-N17 -72°	0.00
2	C1-C2-N4-C5 -176°; C2-N4-C5-C6 -57°; C9-C11-C12-N13 -63°; C12-N13-O14-H34 -179°; C11-C15-S16-N17 61°; hydrogen bond N4-H···O19 2.01 Å	3.17
3	C1-C2-N4-C5 -178°; C2-N4-C5-C6 -50°; C9-C11-C12-N13 -59°; C12-N13-O14-H34 -180°; C11-C15-S16-N17 -177°; N4 on C5 axial; S22 on C5 equatorial; Cl10 on C9 axial; C12 on C11 axial; C15 on C11 equatorial; N4 on C5 axial; C6 on C5 equatorial; C9 on C11 equatorial; C12 on C11 axial; S16 on C15 axial; hydrogen bond N4-H···O18 1.93 Å	3.81
4	C1-C2-N4-C5 -173°; C2-N4-C5-C6 -51°; C9-C11-C12-N13 -58°; C12-N13-O14-H34 180°; C11-C15-S16-N17 -176°; N4 on C5 axial; S22 on C5 equatorial; Cl10 on C9 axial; C12 on C11 axial; C15 on C11 equatorial; N4 on C5 axial; C6 on C5 equatorial; C9 on C11 equatorial; C12 on C11 axial; S16 on C15 axial; hydrogen bond N4-H···O18 1.92 Å	3.90
5	C1-C2-N4-C5 -172°; C2-N4-C5-C6 -51°; C9-C11-C12-N13 -58°; C12-N13-O14-H34 -178°; C11-C15-S16-N17 -54°; N4 on C5 axial; S22 on C5 equatorial; Cl10 on C9 axial; C12 on C11 axial; C15 on C11 equatorial; N4 on C5 axial; C6 on C5 equatorial; C9 on C11 equatorial; C12 on C11 axial; S16 on C15 axial	5.53